## Computed reaction thermochemistry (gas phase, 298.15 K, from a machine-learned potential, ±3 kJ/mol)

| reaction | type | heat of reaction (kJ/mol) |
| --- | --- | --- |
| CCN1CCC(OC(C)=O)C1 + O ⇌ CC(=O)O + CCN1CCC(O)C1 | hydrolysis of the C(=O)-O bond | 12 |
| CCN1CCC(OC(C)=O)C1 + ClCl ⇌ CCN1CC(Cl)C(OC(C)=O)C1 + Cl | chlorination of a saturated carbon | -122 |
| CCN1CCC(OC(C)=O)C1 + C ⇌ CC + CCN1CCC(OC=O)C1 | exchange of groups with methane | 42 |
| CCN1CCC(OC(C)=O)C1 + ClCl ⇌ CCN1CC(OC(C)=O)CC1Cl + Cl | chlorination of a saturated carbon | -154 |